Relaxed molecules: calculated positions (Å); atoms in no particular order

atom x y z
H1 -0.304 1.799 0.939
H2 -1.502 -0.741 -1.666
H3 3.397 -1.889 -0.912
N4 0.179 -0.175 0.536
H5 -3.215 -0.360 -1.406
H6 1.882 -2.388 -0.095
H7 1.819 -1.187 -1.360
H8 -3.561 1.952 -0.764
H9 -2.279 2.821 0.246
C10 -0.576 0.848 0.465
C11 -1.855 0.814 -0.246
C12 2.630 -0.463 0.468
H13 1.379 -0.684 2.140
C14 -2.608 1.921 -0.257
C15 1.416 -0.020 1.270
C16 -2.246 -0.462 -0.922
O17 3.707 0.046 0.679
H18 -2.288 -1.277 -0.202
C19 2.432 -1.560 -0.541
H20 1.597 0.999 1.627

Bonds of each atom but hydrogen, with their lengths:
N4: C10 1.273, C15 1.447
C10: H1 1.097, N4 1.273, C11 1.464
C11: C10 1.464, C14 1.339, C16 1.496
C12: C15 1.521, O17 1.210, C19 1.504
C14: H8 1.080, H9 1.082, C11 1.339
C15: N4 1.447, C12 1.521, H13 1.095, H20 1.095
C16: H2 1.089, H5 1.088, C11 1.496, H18 1.088
O17: C12 1.210
C19: H3 1.085, H6 1.089, H7 1.089, C12 1.504

Double bonds: N4=C10, C11=C14, C12=O17

SMILES: C=C(C)/C=N/CC(C)=O

Atoms in the order of the SMILES: C14, C11, C16, C10, N4, C15, C12, C19, O17

atom x y z
H1 0.107 -1.042 1.103
H2 0.708 -2.102 -3.067
H3 -2.158 1.266 2.869
C4 -0.218 -0.965 -1.671
C5 -0.274 0.835 2.035
H6 -1.118 0.625 -0.600
N7 0.582 -1.157 -2.752
H8 0.169 1.770 2.358
H9 1.292 -0.482 -2.970
C10 -1.549 0.568 2.313
H11 1.550 -0.269 1.810
H12 -2.008 -0.359 1.994
C13 0.956 0.499 -0.083
C14 -0.163 0.445 -1.090
H15 0.006 1.178 -1.875
S16 2.411 1.118 -0.448
O17 -0.917 -1.835 -1.192
C18 0.624 -0.093 1.264

Bonds of each atom but hydrogen, with their lengths:
C4: N7 1.358, C14 1.526, O17 1.214
C5: H8 1.084, C10 1.332, C18 1.504
N7: H2 1.004, C4 1.358, H9 1.004
C10: H3 1.080, C5 1.332, H12 1.082
C13: C14 1.506, S16 1.623, C18 1.508
C14: C4 1.526, H6 1.088, C13 1.506, H15 1.087
S16: C13 1.623
O17: C4 1.214
C18: H1 1.093, C5 1.504, H11 1.089, C13 1.508

Double bonds: C4=O17, C5=C10, C13=S16

SMILES: C=CCC(=S)CC(N)=O

Atoms in the order of the SMILES: C10, C5, C18, C13, S16, C14, C4, N7, O17

atom x y z
H1 -0.645 0.058 -3.531
O2 -1.630 0.072 1.518
H3 0.423 1.405 -4.208
O4 1.470 -2.881 2.622
C5 -0.131 1.593 -2.185
H6 0.843 1.348 0.350
H7 0.389 2.533 -2.036
C8 -0.450 -0.050 1.268
C9 0.454 -0.796 2.229
H10 1.386 -0.250 2.389
H11 0.823 -0.238 -0.416
O12 -1.600 2.098 -0.424
C13 -0.827 1.048 -0.981
H14 -0.046 -0.907 3.189
C15 0.188 0.528 0.033
O16 0.547 -2.577 0.602
H17 1.662 -3.737 2.216
H18 -2.075 1.712 0.318
H19 -1.472 0.216 -1.282
C20 0.808 -2.162 1.700
C21 -0.116 0.987 -3.370

Bonds of each atom but hydrogen, with their lengths:
O2: C8 1.212
O4: H17 0.967, C20 1.344
C5: H7 1.085, C13 1.494, C21 1.331
C8: O2 1.212, C9 1.516, C15 1.505
C9: C8 1.516, H10 1.092, H14 1.088, C20 1.507
O12: C13 1.418, H18 0.962
C13: C5 1.494, O12 1.418, C15 1.526, H19 1.095
C15: H6 1.096, C8 1.505, H11 1.092, C13 1.526
O16: C20 1.202
C20: O4 1.344, C9 1.507, O16 1.202
C21: H1 1.081, H3 1.081, C5 1.331

Double bonds: O2=C8, C5=C21, O16=C20

SMILES: C=C[C@H](O)CC(=O)CC(=O)O

Atoms in the order of the SMILES: C21, C5, C13, O12, C15, C8, O2, C9, C20, O16, O4

atom x y z
H1 -1.386 1.066 -2.483
H2 -1.560 2.424 -1.615
H3 -2.562 -1.411 1.264
C4 0.315 1.610 -1.478
C5 0.838 -0.853 1.862
H6 1.137 -0.227 -2.453
H7 0.528 2.084 -0.522
C8 1.222 -0.444 -0.402
H9 1.065 -0.360 2.806
C10 0.936 0.248 -1.502
H11 1.515 -1.709 1.759
H12 0.764 2.228 -2.262
H13 -1.453 -0.200 0.371
H14 1.627 -1.450 -0.426
C15 -1.591 -0.962 1.125
O16 1.059 0.093 0.842
N17 -1.147 1.500 -1.600
C18 -0.575 -1.343 1.879
F19 -0.728 -2.293 2.830

Bonds of each atom but hydrogen, with their lengths:
C4: H7 1.088, C10 1.497, H12 1.095, N17 1.471
C5: H9 1.089, H11 1.096, O16 1.409, C18 1.496
C8: C10 1.331, H14 1.085, O16 1.365
C10: C4 1.497, H6 1.082, C8 1.331
C15: H3 1.079, H13 1.081, C18 1.321
O16: C5 1.409, C8 1.365
N17: H1 1.013, H2 1.012, C4 1.471
C18: C5 1.496, C15 1.321, F19 1.353
F19: C18 1.353

Double bonds: C8=C10, C15=C18

SMILES: C=C(F)CO/C=C\CN

Atoms in the order of the SMILES: C15, C18, F19, C5, O16, C8, C10, C4, N17

atom x y z
N1 -0.052 3.737 1.102
C2 -0.319 0.623 -0.027
C3 1.628 -1.053 0.736
H4 -2.017 -1.359 0.665
S5 1.517 0.469 -0.210
H6 1.359 -0.858 1.774
H7 -0.824 -0.263 -1.955
C8 -1.824 -1.287 -0.397
O9 1.779 0.130 -1.622
H10 -2.304 -2.008 -1.041
C11 -0.328 2.893 0.354
H12 -0.574 0.525 1.029
O13 -0.662 1.962 -0.479
H14 2.668 -1.363 0.676
H15 0.983 -1.806 0.289
C16 -1.030 -0.341 -0.896

Bonds of each atom but hydrogen, with their lengths:
N1: C11 1.161
C2: S5 1.852, H12 1.091, O13 1.454, C16 1.480
C3: S5 1.795, H6 1.090, H14 1.087, H15 1.088
S5: C2 1.852, C3 1.795, O9 1.476
C8: H4 1.082, H10 1.079, C16 1.332
O9: S5 1.476
C11: N1 1.161, O13 1.293
O13: C2 1.454, C11 1.293
C16: C2 1.480, H7 1.082, C8 1.332

Double bonds: S5=O9, C8=C16
Triple bond: N1#C11

SMILES: C=C[C@H](OC#N)[S@@](C)=O

Atoms in the order of the SMILES: C8, C16, C2, O13, C11, N1, S5, C3, O9

atom x y z
C1 0.833 1.838 -1.769
C2 0.939 1.554 -0.284
F3 -1.453 -3.939 -1.571
H4 1.950 3.262 1.601
O5 -1.532 -3.300 0.559
H6 0.368 4.136 1.980
C7 -2.222 -3.778 -0.492
H8 1.717 -0.450 1.230
C9 0.633 -0.309 1.142
H10 1.998 1.487 -0.007
H11 0.156 -2.222 2.138
O12 1.479 0.843 -2.532
F13 -2.727 -4.946 -0.153
O14 0.328 0.278 -0.105
F15 -3.222 -2.968 -0.851
H16 -0.807 2.718 0.368
H17 0.325 0.352 1.958
H18 -1.186 -1.539 -0.539
H19 1.146 -0.001 -2.216
C20 -0.913 -2.073 0.356
C21 0.889 3.373 1.421
C22 -0.059 -1.624 1.263
C23 0.258 2.604 0.536
H24 -0.224 1.921 -2.038
H25 1.322 2.784 -1.994

Bonds of each atom but hydrogen, with their lengths:
C1: C2 1.516, O12 1.410, H24 1.094, H25 1.088
C2: C1 1.516, H10 1.097, O14 1.426, C23 1.496
F3: C7 1.335
O5: C7 1.345, C20 1.389
C7: F3 1.335, O5 1.345, F13 1.317, F15 1.336
C9: H8 1.097, O14 1.412, H17 1.094, C22 1.491
O12: C1 1.410, H19 0.961
F13: C7 1.317
O14: C2 1.426, C9 1.412
F15: C7 1.336
C20: O5 1.389, H18 1.077, C22 1.324
C21: H4 1.082, H6 1.080, C23 1.331
C22: C9 1.491, H11 1.081, C20 1.324
C23: C2 1.496, H16 1.084, C21 1.331

Double bonds: C20=C22, C21=C23

SMILES: C=C[C@H](CO)OC/C=C/OC(F)(F)F

Atoms in the order of the SMILES: C21, C23, C2, C1, O12, O14, C9, C22, C20, O5, C7, F15, F13, F3

atom x y z
C1 -1.117 -1.398 -2.662
C2 1.168 0.282 2.480
N3 -0.566 -0.295 0.912
H4 -0.508 -2.016 -3.312
H5 2.230 0.341 2.685
C6 1.177 1.299 0.266
H7 -2.054 -1.237 -0.191
H8 2.558 2.417 -0.868
H9 1.469 -0.775 0.653
H10 -0.712 1.291 3.008
H11 3.056 0.686 -0.458
H12 -2.465 -0.851 -4.341
O13 -2.444 -1.896 -2.489
C14 2.324 1.480 -0.385
H15 -0.890 -0.782 1.735
H16 0.645 1.506 4.235
O17 0.421 -0.458 3.445
C18 -1.053 -0.833 -0.271
C19 0.834 0.044 1.020
C20 -0.439 -0.863 -1.461
H21 -2.621 0.193 -2.829
H22 0.441 2.092 0.327
C23 -2.262 -0.721 -3.285
C24 0.250 0.970 3.383
H25 0.561 -0.477 -1.600

Bonds of each atom but hydrogen, with their lengths:
C1: H4 1.084, O13 1.428, C20 1.479, C23 1.469
C2: H5 1.083, O17 1.427, C19 1.517, C24 1.460
N3: H15 1.010, C18 1.388, C19 1.445
C6: C14 1.331, C19 1.504, H22 1.084
O13: C1 1.428, C23 1.431
C14: C6 1.331, H8 1.080, H11 1.082
O17: C2 1.427, C24 1.440
C18: N3 1.388, H7 1.082, C20 1.339
C19: C2 1.517, N3 1.445, C6 1.504, H9 1.099
C20: C1 1.479, C18 1.339, H25 1.081
C23: C1 1.469, H12 1.083, O13 1.431, H21 1.083
C24: C2 1.460, H10 1.081, H16 1.081, O17 1.440

Double bonds: C6=C14, C18=C20

SMILES: C=C[C@H](N/C=C/[C@@H]1CO1)[C@H]1CO1

Atoms in the order of the SMILES: C14, C6, C19, N3, C18, C20, C1, C23, O13, C2, C24, O17

atom x y z
H1 0.062 -1.892 -2.877
H2 2.166 -1.615 -1.630
O3 0.558 0.109 -2.830
C4 0.169 -1.072 -2.156
H5 2.245 -1.586 1.425
C6 1.221 -1.408 -1.123
H7 -3.671 0.530 3.365
C8 2.541 -0.682 0.887
H9 3.239 1.159 1.403
H10 0.005 2.019 -0.246
H11 -0.048 -1.814 1.642
H12 -2.147 -1.238 2.763
C13 1.433 -0.292 -0.097
C14 -0.458 1.304 0.422
N15 2.902 0.328 1.873
C16 0.150 0.065 0.612
H17 0.920 -2.327 -0.612
C18 -0.485 -0.838 1.468
H19 -0.588 -0.262 -4.515
H20 -1.369 0.730 -3.264
H21 1.767 0.597 -0.640
H22 -0.803 -0.919 -1.674
N23 -3.500 1.032 2.511
H24 -0.054 1.411 -4.248
H25 3.438 -0.940 0.322
C26 -0.418 0.512 -3.760
H27 2.075 0.612 2.386
C28 -2.271 0.730 1.913
H29 -2.102 2.606 0.884
H30 -3.659 2.019 2.636
C31 -1.674 -0.518 2.108
C32 -1.650 1.637 1.056

Bonds of each atom but hydrogen, with their lengths:
O3: C4 1.414, C26 1.407
C4: H1 1.097, O3 1.414, C6 1.512, H22 1.096
C6: H2 1.092, C4 1.512, C13 1.531, H17 1.094
C8: H5 1.093, C13 1.532, N15 1.457, H25 1.091
C13: C6 1.531, C8 1.532, C16 1.509, H21 1.094
C14: H10 1.083, C16 1.393, C32 1.391
N15: C8 1.457, H9 1.012, H27 1.014
C16: C13 1.509, C14 1.393, C18 1.397
C18: H11 1.083, C16 1.397, C31 1.388
N23: H7 1.005, C28 1.400, H30 1.008
C26: O3 1.407, H19 1.095, H20 1.095, H24 1.086
C28: N23 1.400, C31 1.397, C32 1.394
C31: H12 1.082, C18 1.388, C28 1.397
C32: C14 1.391, C28 1.394, H29 1.083

Aromatic bonds: C14:C16, C14:C32, C16:C18, C18:C31, C28:C31, C28:C32

SMILES: COCC[C@H](CN)c1ccc(N)cc1

Atoms in the order of the SMILES: C26, O3, C4, C6, C13, C8, N15, C16, C14, C32, C28, N23, C31, C18